**Computed geometry (isolated molecules, Å, at the energy minimum)**

COc1ccc(CN(C)/C=C\C#N)cc1, C12H14N2O

Rotational constants (GHz): 1.177, 0.279, 0.248

29
C12H14N2O
O 4.001 -0.241 -0.802
C 2.737 0.153 -0.502
C 4.441 -1.466 -0.248
C -3.463 -0.988 1.551
N -2.265 0.684 0.197
C 0.580 -0.065 0.542
C 2.329 1.363 -1.065
H -0.099 -0.640 1.160
H -3.493 -0.228 -1.227
H 2.146 -1.509 0.742
C -3.883 -1.936 0.581
C -2.449 0.034 -1.087
N -4.244 -2.744 -0.170
C -1.219 1.688 0.269
H 0.743 2.777 -1.272
H 5.457 -1.605 -0.600
C 1.857 -0.567 0.303
H -1.845 -0.870 -1.178
C 0.162 1.140 -0.008
H -3.767 -1.192 2.566
C -2.728 0.136 1.342
H -1.261 2.137 1.262
C 1.053 1.843 -0.820
H 3.021 1.901 -1.695
H 4.435 -1.430 0.843
H -2.151 0.731 -1.867
H 3.822 -2.298 -0.587
H -1.440 2.478 -0.453
H -2.479 0.712 2.223

COc1ccc(CN(C)/C=C/C2CC2)cc1, C14H19NO

Rotational constants (GHz): 0.879, 0.241, 0.207

35
C14H19NO
H 1.239 -2.978 0.371
H 0.821 0.684 -2.620
H -5.055 0.179 3.787
H 0.060 -2.734 -1.663
H 2.239 -1.651 0.955
C -4.346 -0.464 3.277
C -1.018 -2.108 1.350
H -1.009 1.512 2.649
H 0.988 0.599 1.512
C 0.124 -1.341 1.167
N 1.458 -1.386 -0.940
H 0.524 3.250 -2.613
H -4.766 -0.783 2.322
C 1.988 -0.105 -1.048
C 2.347 2.135 -2.028
H 2.796 0.087 -0.350
C -0.998 0.497 2.279
H 2.152 2.246 -4.233
C -2.150 -1.602 1.991
H -3.016 -2.233 2.117
O -3.179 0.311 3.090
C 1.641 0.844 -1.930
C -2.138 -0.291 2.454
C 0.114 -0.025 1.644
H -4.143 -1.342 3.894
C 2.552 2.773 -3.380
C 0.342 -1.691 -1.805
H 1.843 4.304 -1.932
H 3.479 3.295 -3.561
H 0.640 -1.549 -2.842
H 3.149 2.277 -1.315
C 1.577 3.374 -2.409
H -0.536 -1.063 -1.604
C 1.317 -1.890 0.423
H -1.036 -3.130 0.989